Calculated positions (Å) and forces (eV/Å, ±0.009), one bond to hydrogen stretched or pressed. Atoms in the order of the SMILES, hydrogens last

molecule          bond    relaxed length (Å)  length (Å)  force on H, away from its neighbour (eV/Å)  energy above the relaxed shape (eV)
CN(C)C(=O)C(=O)S  C3–H14  1.090               1.004       3.659                                       0.145

## CN(C)C(=O)C(=O)S

C1: at (1.392, -0.802, -0.182); force (0.005, -0.004, 0.005)
N2: at (-0.020, -0.460, -0.252); force (0.000, 0.085, 0.028)
C3: at (-0.837, -1.356, -1.052); force (-0.570, 3.221, -1.098)
C4: at (-0.610, 0.614, 0.301); force (-0.024, 0.013, -0.018)
O5: at (-1.776, 0.934, 0.107); force (0.019, -0.005, 0.004)
C6: at (0.232, 1.451, 1.290); force (0.034, -0.010, 0.024)
O7: at (1.144, 0.994, 1.933); force (-0.023, 0.017, -0.017)
S8: at (-0.291, 3.124, 1.457); force (0.011, -0.002, 0.009)
H9: at (2.003, 0.072, 0.005); force (-0.004, -0.008, -0.003)
H10: at (1.581, -1.533, 0.602); force (0.011, -0.002, 0.004)
H11: at (1.673, -1.231, -1.143); force (0.005, 0.003, 0.004)
H12: at (-0.564, -1.278, -2.104); force (-0.025, 0.071, -0.025)
H13: at (-1.880, -1.091, -0.929); force (0.003, 0.061, -0.028)
H14: at (-0.685, -2.300, -0.747); force (0.568, -3.437, 1.120)
H15: at (-1.375, 2.945, 0.688); force (-0.009, -0.004, -0.007)